Vibrations, calculated (isolated molecules, harmonic)

N#C/C=C(/CF)C1CC1, C7H8FN

Vibrational wavenumbers, cm⁻¹: 59, 101, 128, 155, 181, 251, 270, 414, 436, 488, 580, 631, 760, 803, 830, 857, 929, 944, 1028, 1039, 1062, 1081, 1099, 1125, 1129, 1184, 1205, 1231, 1276, 1324, 1409, 1448, 1476, 1499, 1518, 1698, 2277, 3046, 3095, 3145, 3147, 3165, 3211, 3237, 3258
Zero-point energy: 3.672 eV
Entropy at 298.15 K (vibrations below 60 cm^-1 counted as 60): 393.1 J/(mol K)
Rotational constants (GHz): 1.925, 1.380, 0.842

C#CCNc1cccc(CN)c1, C10H12N2

Vibrational wavenumbers, cm⁻¹: 34, 42, 62, 131, 171, 186, 243, 258, 313, 334, 358, 414, 456, 502, 534, 594, 630, 648, 652, 668, 709, 744, 797, 869, 876, 890, 903, 923, 953, 982, 1011, 1033, 1094, 1100, 1123, 1156, 1187, 1210, 1268, 1303, 1338, 1357, 1370, 1380, 1394, 1471, 1494, 1499, 1513, 1549, 1643, 1658, 1667, 2169, 3052, 3065, 3100, 3108, 3169, 3176, 3181, 3198, 3462, 3486, 3569, 3595
Zero-point energy: 5.457 eV
Entropy at 298.15 K (vibrations below 60 cm^-1 counted as 60): 449.9 J/(mol K)
Rotational constants (GHz): 1.216, 0.707, 0.508

S/C=C/C=C\C=C\S, C6H8S2

Vibrational wavenumbers, cm⁻¹: 62, 86, 118, 146, 180, 217, 261, 278, 286, 367, 430, 471, 613, 749, 796, 820, 834, 837, 929, 949, 958, 967, 996, 1056, 1175, 1239, 1275, 1291, 1308, 1342, 1442, 1591, 1643, 1661, 2703, 2704, 3150, 3160, 3167, 3171, 3172, 3177
Zero-point energy: 3.210 eV
Entropy at 298.15 K (vibrations below 60 cm^-1 counted as 60): 411.3 J/(mol K)
Rotational constants (GHz): 3.738, 0.376, 0.341

COC(=O)/C=C/[C@@H](O)CO, C6H10O4

Vibrational wavenumbers, cm⁻¹: 37, 73, 103, 113, 152, 165, 229, 246, 291, 306, 334, 375, 464, 493, 568, 666, 740, 787, 851, 896, 946, 952, 998, 1026, 1055, 1101, 1134, 1186, 1200, 1214, 1227, 1260, 1311, 1341, 1364, 1383, 1413, 1431, 1478, 1497, 1507, 1508, 1714, 1780, 3040, 3050, 3066, 3127, 3147, 3154, 3181, 3218, 3776, 3818
Zero-point energy: 4.432 eV
Entropy at 298.15 K (vibrations below 60 cm^-1 counted as 60): 436.3 J/(mol K)
Rotational constants (GHz): 3.061, 0.552, 0.531

COC(=O)/C=C\[C@@H](O)CO, C6H10O4

Vibrational wavenumbers, cm⁻¹: 34, 83, 109, 144, 159, 175, 226, 239, 314, 357, 386, 451, 458, 559, 614, 672, 738, 758, 841, 879, 928, 963, 1007, 1043, 1059, 1098, 1140, 1186, 1205, 1220, 1226, 1277, 1285, 1342, 1388, 1420, 1440, 1457, 1484, 1497, 1507, 1509, 1689, 1750, 3016, 3039, 3068, 3103, 3152, 3170, 3185, 3208, 3729, 3808
Zero-point energy: 4.451 eV
Entropy at 298.15 K (vibrations below 60 cm^-1 counted as 60): 426.1 J/(mol K)
Rotational constants (GHz): 4.039, 0.601, 0.553

N[C@@](O)(CF)Cc1ccncc1, C8H11FN2O

Vibrational wavenumbers, cm⁻¹: 40, 64, 81, 134, 196, 252, 285, 313, 334, 384, 389, 394, 443, 468, 513, 573, 670, 679, 760, 808, 833, 854, 868, 890, 926, 966, 981, 1000, 1004, 1010, 1068, 1094, 1096, 1121, 1200, 1228, 1239, 1247, 1273, 1278, 1310, 1356, 1374, 1396, 1447, 1464, 1482, 1504, 1532, 1610, 1649, 1661, 3060, 3081, 3115, 3149, 3170, 3174, 3193, 3209, 3506, 3594, 3813
Zero-point energy: 5.133 eV
Entropy at 298.15 K (vibrations below 60 cm^-1 counted as 60): 436.3 J/(mol K)
Rotational constants (GHz): 2.543, 0.485, 0.455